**Binding of pairs of molecules, computed (gas phase, best geometry found, against the relaxed molecules far apart, from a machine-learned potential, ±0.4 kJ/mol)**

| pair | binding energy (kJ/mol) | closest contact |
| --- | --- | --- |
| C#CCSCCl with toluene (Cc1ccccc1) | 22 | H···C 2.70 Å |
| NC[C@@H](O)N=O with c1cnc[nH]1 | 23 | N···H 2.10 Å |
| N#CCCF with acetonitrile (CC#N) | 29 | H···N 2.67 Å |

21
NC[C@@H](O)N=O and c1cnc[nH]1, binding energy 23 kJ/mol
N 1.6067 0.9124 -0.1367
C 0.9828 2.0076 -0.8755
C -0.4540 2.2029 -0.4093
O -0.9630 3.4016 -0.8617
N -1.2340 1.0172 -0.8854
O -2.2339 1.3297 -1.4836
H 1.8993 1.2299 0.7788
H 2.4421 0.6026 -0.6142
H 0.9729 1.7614 -1.9370
H 1.4855 2.9697 -0.7655
H -0.5067 2.1115 0.6841
H -1.8295 3.2015 -1.2475
C 0.6362 -2.5837 1.3302
C -0.2676 -3.5999 1.4780
N -1.4082 -3.3370 0.7559
C -1.1861 -2.1747 0.1837
N 0.0346 -1.6737 0.4979
H 1.6216 -2.4310 1.7301
H -0.1652 -4.4995 2.0585
H -1.8676 -1.6519 -0.4632
H 0.4342 -0.7965 0.1823

15
N#CCCF and CC#N, binding energy 29 kJ/mol
N -0.1264 -0.4474 -1.9685
C -0.2319 -1.0287 -0.9751
C -0.3638 -1.7326 0.2998
C 0.9411 -1.7633 1.0701
F 1.8674 -2.5208 0.3760
H -0.7076 -2.7482 0.1110
H -1.1103 -1.2114 0.8981
H 0.7839 -2.2289 2.0409
H 1.3423 -0.7622 1.2022
C -0.3937 2.6644 -0.9343
C -0.4043 1.9278 0.3231
N -0.4111 1.3275 1.3108
H -0.0662 3.6861 -0.7629
H 0.2742 2.1670 -1.6321
H -1.3936 2.6707 -1.3592